**Conformers (computed, gas phase, atoms numbered as in the SMILES, hydrogens last, ±0.1 kcal/mol)**

O=C([C@H]1C[C@H]2CCNC[C@H]2CCS1)[C@@]1(S)OCC[C@H]1F:

conformer	shape	relative energy (kcal/mol)
1	O1-C2-C3-C4 -106°; O1-C2-C14-S15 57°; C2-C14-S15-H37 -43°; C4 on C5 axial; C11 on C10 equatorial	0.00
2	O1-C2-C3-C4 106°; O1-C2-C14-S15 74°; C2-C14-S15-H37 65°; C4 on C5 equatorial; C11 on C10 axial	2.34
3	O1-C2-C3-C4 -60°; O1-C2-C14-S15 -112°; C2-C14-S15-H37 60°; C4 on C5 equatorial; C11 on C10 axial	2.58
4	O1-C2-C3-C4 -57°; O1-C2-C14-S15 -119°; C2-C14-S15-H37 62°; C4 on C5 equatorial; C11 on C10 axial	3.03
5	O1-C2-C3-C4 2°; O1-C2-C14-S15 -85°; C2-C14-S15-H37 -79°; C4 on C5 equatorial; C11 on C10 axial	3.82

O=C([C@H]1C[C@H]2CCNC[C@H]2CCS1)[C@@]1(S)OCC[C@@H]1F:

conformer	shape	relative energy (kcal/mol)
1	O1-C2-C3-C4 -24°; O1-C2-C14-S15 88°; C2-C14-S15-H37 -60°; C4 on C5 equatorial; C11 on C10 axial	0.00
2	O1-C2-C3-C4 -28°; O1-C2-C14-S15 90°; C2-C14-S15-H37 -176°; C4 on C5 equatorial; C11 on C10 axial	0.30
3	O1-C2-C3-C4 -34°; O1-C2-C14-S15 85°; C2-C14-S15-H37 52°	4.09
4	O1-C2-C3-C4 -36°; O1-C2-C14-S15 86°; C2-C14-S15-H37 -56°	5.62